**Computed vibrations (gas phase, harmonic)**

**CC(C)[C@H](C)C(=O)NCS(C)(=O)=O, C8H17NO3S**

Harmonic vibrations (cm^-1): 18, 41, 44, 68, 80, 156, 180, 193, 216, 217, 227, 245, 266, 293, 312, 339, 344, 385, 402, 449, 460, 495, 502, 545, 691, 701, 771, 781, 822, 861, 932, 939, 969, 970, 975, 990, 1016, 1064, 1109, 1114, 1160, 1173, 1194, 1218, 1225, 1260, 1304, 1326, 1353, 1359, 1368, 1378, 1403, 1406, 1411, 1424, 1438, 1451, 1458, 1492, 1499, 1506, 1511, 1512, 1525, 1546, 1744, 3014, 3026, 3030, 3039, 3051, 3067, 3082, 3099, 3105, 3112, 3117, 3124, 3140, 3159, 3172, 3186, 3648
Zero-point energy: 6.943 eV
Entropy at 298.15 K (vibrations below 60 cm^-1 counted as 60): 524.2 J/(mol K)
Rotational constants (GHz): 1.683, 0.326, 0.311

**NC1=C[C@H](c2cccs2)C1, C8H9NS**

Harmonic vibrations (cm^-1): 45, 68, 133, 217, 301, 320, 351, 405, 462, 531, 593, 602, 631, 643, 705, 713, 758, 790, 835, 864, 894, 912, 945, 995, 1009, 1059, 1086, 1096, 1108, 1178, 1214, 1230, 1236, 1268, 1325, 1394, 1402, 1477, 1484, 1578, 1644, 1712, 3049, 3052, 3107, 3204, 3210, 3221, 3253, 3568, 3673
Zero-point energy: 4.126 eV
Entropy at 298.15 K (vibrations below 60 cm^-1 counted as 60): 396.5 J/(mol K)
Rotational constants (GHz): 3.141, 0.698, 0.625

**C[C@H]1[C@H](/C=N\O)CC[C@H]2CCN[C@]23CCCS[C@H]13, C14H24N2OS**

Harmonic vibrations (cm^-1): 14, 47, 64, 103, 136, 166, 191, 202, 213, 234, 246, 257, 285, 311, 328, 350, 360, 362, 392, 404, 409, 442, 484, 503, 535, 556, 598, 636, 672, 696, 706, 748, 779, 812, 834, 845, 851, 884, 891, 905, 917, 927, 946, 953, 965, 987, 1000, 1028, 1041, 1060, 1074, 1080, 1089, 1098, 1110, 1126, 1142, 1150, 1158, 1181, 1198, 1212, 1226, 1231, 1249, 1260, 1279, 1285, 1294, 1305, 1315, 1320, 1328, 1329, 1342, 1348, 1357, 1368, 1375, 1383, 1386, 1397, 1401, 1405, 1424, 1443, 1468, 1486, 1489, 1494, 1495, 1497, 1502, 1503, 1542, 1712, 2974, 3002, 3009, 3023, 3026, 3028, 3030, 3032, 3046, 3053, 3061, 3062, 3067, 3072, 3074, 3078, 3083, 3101, 3110, 3116, 3140, 3146, 3549, 3847
Zero-point energy: 10.158 eV
Entropy at 298.15 K (vibrations below 60 cm^-1 counted as 60): 540.3 J/(mol K)
Rotational constants (GHz): 0.588, 0.299, 0.227

**C[C@H]1[C@@H](/C=N/O)CC[C@H]2CCN[C@]23CCCS[C@@H]13, C14H24N2OS**

Harmonic vibrations (cm^-1): 50, 71, 85, 105, 134, 155, 176, 188, 210, 236, 248, 260, 280, 282, 302, 312, 330, 352, 379, 397, 402, 421, 462, 495, 542, 562, 575, 630, 642, 699, 709, 720, 738, 779, 812, 838, 862, 871, 894, 923, 931, 937, 943, 959, 966, 995, 1004, 1019, 1033, 1042, 1056, 1070, 1086, 1090, 1102, 1128, 1150, 1152, 1155, 1192, 1194, 1214, 1225, 1237, 1253, 1259, 1278, 1287, 1302, 1314, 1320, 1328, 1333, 1349, 1364, 1365, 1376, 1378, 1382, 1392, 1402, 1413, 1420, 1433, 1438, 1461, 1468, 1477, 1486, 1490, 1493, 1500, 1511, 1517, 1521, 1703, 2981, 2998, 3000, 3006, 3010, 3019, 3021, 3029, 3035, 3043, 3047, 3058, 3062, 3064, 3094, 3096, 3096, 3098, 3106, 3108, 3111, 3144, 3590, 3844
Zero-point energy: 10.147 eV
Entropy at 298.15 K (vibrations below 60 cm^-1 counted as 60): 542.8 J/(mol K)
Rotational constants (GHz): 0.629, 0.272, 0.228

**C=CC/C=C/C=C\CN, C8H13N**

Harmonic vibrations (cm^-1): 33, 40, 67, 114, 148, 164, 251, 272, 318, 362, 388, 484, 530, 591, 670, 765, 848, 860, 900, 914, 936, 946, 973, 1008, 1015, 1021, 1071, 1090, 1109, 1142, 1201, 1241, 1276, 1295, 1319, 1330, 1336, 1365, 1390, 1449, 1456, 1481, 1502, 1656, 1665, 1690, 1708, 3027, 3056, 3075, 3110, 3136, 3139, 3141, 3154, 3156, 3164, 3236, 3492, 3576
Zero-point energy: 5.260 eV
Entropy at 298.15 K (vibrations below 60 cm^-1 counted as 60): 429.8 J/(mol K)
Rotational constants (GHz): 5.616, 0.475, 0.460

**C=CC/C=C\C=C/CN, C8H13N**

Harmonic vibrations (cm^-1): 22, 40, 45, 82, 174, 221, 227, 267, 305, 414, 430, 513, 530, 644, 670, 739, 812, 849, 905, 909, 935, 956, 974, 987, 1014, 1021, 1040, 1082, 1125, 1165, 1181, 1245, 1264, 1288, 1304, 1322, 1328, 1382, 1422, 1456, 1476, 1488, 1514, 1647, 1658, 1690, 1706, 3023, 3042, 3059, 3094, 3141, 3151, 3153, 3159, 3178, 3184, 3236, 3501, 3590
Zero-point energy: 5.268 eV
Entropy at 298.15 K (vibrations below 60 cm^-1 counted as 60): 428.1 J/(mol K)
Rotational constants (GHz): 6.996, 0.484, 0.475